Bond strengths (computed, gas phase, 298.15 K, machine-learned potential, ±0.5 kcal/mol):

COC(=O)N1CCOC(OC)C1:

bond: radicals formed | bond dissociation enthalpy (kcal/mol)
C-O: COC(=O)N1CCOC([O])C1 + [CH3] | 84.2
C-O: [CH3] + COC1CN(C([O])=O)CCO1 | 85.8
C-O: COC(=O)N1C[CH]OCC1 + C[O] | 91.0
C-H: COC(=O)N1[CH]COC(OC)C1 + [H] | 94.5
C-H: COC(=O)N1[CH]C(OC)OCC1 + [H] | 96.0
C-H: CO[C]1CN(C(=O)OC)CCO1 + [H] | 96.1
C-H: [CH2]OC1CN(C(=O)OC)CCO1 + [H] | 97.1
C-N: CO[C]=O + COC1C[N]CCO1 | 97.3
C-H: COC(=O)N1C[CH]OC(OC)C1 + [H] | 98.2
C-O: C[O] + COC1CN([C]=O)CCO1 | 98.3
C-H: [CH2]OC(=O)N1CCOC(OC)C1 + [H] | 99.1

COC(=O)N1CCOC(SC)C1:

C-S: COC(=O)N1C[CH]OCC1 + C[S] | 72.2
C-S: COC(=O)N1CCOC([S])C1 + [CH3] | 75.2
C-O: [CH3] + CSC1CN(C([O])=O)CCO1 | 86.3
C-H: COC(=O)N1[CH]C(SC)OCC1 + [H] | 92.5
C-H: COC(=O)N1CCO[C](SC)C1 + [H] | 93.5
C-H: [CH2]SC1CN(C(=O)OC)CCO1 + [H] | 94.5
C-H: COC(=O)N1[CH]COC(SC)C1 + [H] | 94.6
C-N: CO[C]=O + CSC1C[N]CCO1 | 97.2
C-H: COC(=O)N1C[CH]OC(SC)C1 + [H] | 98.3
C-O: C[O] + CSC1CN([C]=O)CCO1 | 98.7
C-H: [CH2]OC(=O)N1CCOC(SC)C1 + [H] | 99.4

COC(=O)N1CCOC([N+](=O)[O-])C1:

C-N: COC(=O)N1C[CH]OCC1 + O=[N+][O-] | 59.4
C-O: [CH3] + [O]C(=O)N1CCOC([N+](=O)[O-])C1 | 87.6
C-H: COC(=O)N1[CH]C([N+](=O)[O-])OCC1 + [H] | 92.2
C-H: COC(=O)N1CCO[C]([N+](=O)[O-])C1 + [H] | 93.6
C-H: COC(=O)N1[CH]COC([N+](=O)[O-])C1 + [H] | 95.6
C-N: CO[C]=O + O=[N+]([O-])C1C[N]CCO1 | 97.2
C-H: COC(=O)N1C[CH]OC([N+](=O)[O-])C1 + [H] | 98.7
C-O: C[O] + O=[C]N1CCOC([N+](=O)[O-])C1 | 99.5
C-H: [CH2]OC(=O)N1CCOC([N+](=O)[O-])C1 + [H] | 100.0